Bonds broken and formed (computed, gas phase, 298.15 K, bond dissociation enthalpies in kJ/mol, ±2 kJ/mol)

N#CC1CCN(C(N)=O)C1 + hydrogen ([H][H]) → formamide (NC=O) + N#CC1CCNC1: ΔH 25.1 kJ/mol
  broken: C-N in N#CC1CCN(C(N)=O)C1 368.6, H-H in hydrogen ([H][H]) 435.4
  formed: C-H in formamide (NC=O) 392.6, N-H in N#CC1CCNC1 386.3

N#CC1CCN(F)C1 + chlorine (ClCl) → hydrogen chloride (Cl) + N#CC1(Cl)CCN(F)C1: ΔH -87.7 kJ/mol
  broken: H-C in N#CC1CCN(F)C1 376.2, Cl-Cl in chlorine (ClCl) 242.0
  formed: H-Cl in hydrogen chloride (Cl) 431.1, C-Cl in N#CC1(Cl)CCN(F)C1 274.8

N#CC1CCN(c2ccccc2)C1 + hydrogen chloride (Cl) → N#CC1CCN(Cl)C1 + benzene (c1ccccc1): ΔH 128.3 kJ/mol
  broken: N-C in N#CC1CCN(c2ccccc2)C1 398.6, Cl-H in hydrogen chloride (Cl) 431.1
  formed: N-Cl in N#CC1CCN(Cl)C1 230.4, C-H in benzene (c1ccccc1) 471.0

N#CN1CCC(Cl)C1 + hydrogen sulfide (S) → SN1CCC(Cl)C1 + hydrogen cyanide (C#N): ΔH 54.4 kJ/mol
  broken: N-C in N#CN1CCC(Cl)C1 447.9, S-H in hydrogen sulfide (S) 380.5
  formed: N-S in SN1CCC(Cl)C1 245.7, C-H in hydrogen cyanide (C#N) 528.3

N#CN1CCC(F)C1 + hydrogen ([H][H]) → FC1CCNC1 + hydrogen cyanide (C#N): ΔH -26.8 kJ/mol
  broken: N-C in N#CN1CCC(F)C1 449.9, H-H in hydrogen ([H][H]) 435.4
  formed: N-H in FC1CCNC1 383.8, C-H in hydrogen cyanide (C#N) 528.3